**Calculated geometry and vibrations (isolated molecules, Å, at the energy minimum)**

CC(=O)[C@H]([C@H](CO)C(C)(C)n1cnnn1)S(=O)(=O)Nc1nnns1, C10H16N8O4S2

Harmonic vibrations (cm^-1): 12, 28, 38, 49, 64, 85, 96, 117, 133, 143, 150, 168, 175, 194, 205, 221, 234, 261, 271, 278, 287, 298, 310, 318, 346, 372, 372, 412, 444, 456, 475, 486, 497, 539, 546, 578, 584, 588, 626, 634, 656, 670, 687, 703, 733, 737, 800, 831, 868, 883, 887, 916, 951, 954, 962, 985, 989, 1020, 1035, 1045, 1052, 1082, 1098, 1113, 1128, 1151, 1156, 1187, 1191, 1212, 1226, 1249, 1252, 1264, 1277, 1286, 1312, 1339, 1343, 1367, 1378, 1400, 1403, 1412, 1420, 1422, 1432, 1437, 1477, 1481, 1485, 1499, 1501, 1512, 1518, 1523, 1546, 1762, 3042, 3046, 3053, 3062, 3079, 3099, 3122, 3130, 3135, 3139, 3150, 3171, 3179, 3322, 3520, 3801
Zero-point energy: 786 kJ/mol
Entropy at 298.15 K (vibrations below 60 cm^-1 counted as 60): 664.8 J/(mol K)
Rotational constants (GHz): 0.394, 0.148, 0.137

40
CC(=O)[C@H]([C@H](CO)C(C)(C)n1cnnn1)S(=O)(=O)Nc1nnns1 C10H16N8O4S2
H -2.665 -1.394 -1.343
H -1.322 -1.237 2.033
H -0.508 1.153 -0.731
C -0.471 0.139 -0.321
O 1.866 1.885 -0.691
N -0.908 4.069 2.160
H -1.656 0.797 1.365
C -0.534 2.864 2.517
H 3.994 0.581 -1.170
N -0.100 -2.179 -1.215
C 0.297 -0.308 -2.713
C 0.893 0.006 0.389
H 0.941 2.778 1.104
N 0.099 -4.229 -0.542
H -0.051 0.685 -2.994
H -2.378 0.055 -2.308
N 0.484 2.243 1.835
C 3.300 -0.027 -0.597
N 1.191 -2.538 -1.375
H -1.785 -3.248 -0.436
H 3.085 -0.969 -1.101
H 3.729 -0.268 0.376
H 1.163 -1.037 0.570
C -1.681 0.017 0.608
H -2.005 -1.536 -2.976
H 0.192 -0.974 -3.568
H -2.583 0.194 0.027
O 0.067 0.084 2.933
C -1.997 -0.937 -2.067
N 1.296 -3.758 -0.969
S -1.418 2.278 3.853
H 1.352 -0.253 -2.473
C 2.035 0.729 -0.367
N -1.907 4.516 2.958
S 1.003 0.699 2.042
C -0.562 -0.820 -1.558
N -2.291 3.724 3.877
O -1.807 -1.259 1.203
O 2.388 0.708 2.362
C -0.747 -3.237 -0.699

CC(=O)[C@H](C(F)F)S(=O)(=O)c1nnc(F)s1, C6H5F3N2O3S2

Harmonic vibrations (cm^-1): 33, 39, 50, 67, 82, 127, 137, 145, 157, 174, 204, 257, 289, 308, 337, 357, 390, 425, 489, 511, 530, 559, 587, 601, 615, 620, 665, 720, 780, 814, 901, 966, 1044, 1105, 1112, 1123, 1124, 1144, 1178, 1200, 1234, 1291, 1299, 1385, 1398, 1408, 1428, 1458, 1472, 1484, 1538, 1788, 3045, 3090, 3121, 3156, 3174
Zero-point energy: 327 kJ/mol
Entropy at 298.15 K (vibrations below 60 cm^-1 counted as 60): 534.2 J/(mol K)
Rotational constants (GHz): 0.848, 0.287, 0.264

21
CC(=O)[C@H](C(F)F)S(=O)(=O)c1nnc(F)s1 C6H5F3N2O3S2
N -2.361 0.267 0.222
S 0.189 0.962 0.750
S -2.007 2.733 -0.399
C 1.676 -2.204 1.409
O 3.030 -0.620 0.227
C 1.047 -0.058 -1.642
C 1.939 -1.068 0.475
H 2.602 -2.514 1.883
C -1.476 1.213 0.204
F -0.030 0.524 -2.230
H 0.946 -1.895 2.157
F 1.321 -1.186 -2.337
F -4.558 2.571 -1.051
C 0.705 -0.455 -0.219
H 1.895 0.618 -1.702
O 0.160 0.551 2.114
O 0.911 2.122 0.331
N -3.576 0.686 -0.243
H 1.247 -3.035 0.848
C -3.519 1.930 -0.584
H -0.143 -1.142 -0.212

CC(=O)C(C)(C)[C@H]1CC[C@@H](N(C)CS(N)(=O)=O)C[C@@H]([Si](C)(C)C)C1, C17H36N2O3SSi

Harmonic vibrations (cm^-1): 28, 29, 39, 49, 59, 64, 74, 81, 96, 113, 136, 141, 145, 156, 161, 166, 173, 178, 187, 191, 201, 208, 218, 223, 224, 234, 241, 252, 258, 280, 287, 299, 320, 337, 350, 359, 366, 404, 408, 423, 442, 459, 468, 476, 511, 526, 532, 593, 604, 620, 625, 625, 677, 695, 699, 711, 721, 739, 757, 770, 796, 834, 856, 859, 860, 868, 888, 894, 910, 921, 941, 950, 959, 965, 987, 1020, 1031, 1045, 1055, 1061, 1076, 1084, 1114, 1116, 1143, 1145, 1151, 1167, 1176, 1180, 1187, 1213, 1236, 1242, 1268, 1276, 1284, 1287, 1298, 1302, 1320, 1325, 1330, 1332, 1348, 1356, 1366, 1373, 1382, 1386, 1391, 1398, 1403, 1410, 1422, 1438, 1443, 1456, 1460, 1461, 1466, 1470, 1471, 1473, 1477, 1484, 1487, 1489, 1492, 1492, 1498, 1498, 1512, 1514, 1519, 1530, 1587, 1758, 2991, 3004, 3015, 3016, 3022, 3023, 3023, 3026, 3027, 3033, 3033, 3044, 3048, 3048, 3049, 3062, 3077, 3078, 3082, 3090, 3103, 3104, 3106, 3107, 3107, 3108, 3116, 3116, 3120, 3122, 3124, 3126, 3131, 3161, 3535, 3650
Zero-point energy: 1374 kJ/mol
Entropy at 298.15 K (vibrations below 60 cm^-1 counted as 60): 792.3 J/(mol K)
Rotational constants (GHz): 0.269, 0.136, 0.108

60
CC(=O)C(C)(C)[C@H]1CC[C@@H](N(C)CS(N)(=O)=O)C[C@@H]([Si](C)(C)C)C1 C17H36N2O3SSi
C 0.621 -3.303 0.745
H -1.519 -3.636 0.404
H 1.969 0.860 2.348
H -0.250 -1.753 -3.839
C -0.494 -3.180 3.107
C -1.215 3.071 2.040
H -0.536 -5.107 0.387
H 1.585 1.203 -0.361
C 1.670 0.806 -3.430
O -2.562 2.338 -0.120
H -1.228 0.114 -0.793
H 2.105 2.905 1.775
H -0.536 -1.535 1.082
H 1.970 -1.653 2.172
O -1.217 4.434 -0.231
C 0.391 -1.295 -0.829
C -1.084 2.115 -3.220
H -0.929 -0.568 -4.951
N -3.359 4.370 1.061
C -0.163 0.116 -1.063
N 0.071 2.486 1.918
H -0.271 -2.153 3.400
C -0.558 -4.054 0.104
H 2.040 -4.847 0.237
H 0.167 2.191 -0.622
H -2.119 2.000 -2.897
C 0.498 1.227 -0.232
H -0.674 2.975 -2.689
H 0.579 0.052 3.024
H 1.131 3.804 0.599
H -1.917 2.391 2.526
H 1.102 4.249 2.310
H 1.406 -1.360 -1.236
H -1.859 -1.088 -3.548
H -0.868 0.758 1.329
H 2.130 1.634 -2.889
C -0.854 -0.846 -3.898
H 1.725 1.038 -4.495
H -0.218 -1.987 -1.414
C 0.624 -3.693 2.227
H -1.455 -3.172 2.596
C 0.142 1.169 1.264
H 1.913 -3.557 -0.964
Si -0.110 0.554 -2.901
H -4.225 3.939 0.771
H 2.351 -0.795 0.710
C 0.436 -1.766 0.631
O 1.488 -4.402 2.697
H -3.306 5.348 0.816
C 1.082 0.280 2.082
H -1.160 4.000 2.608
H 2.788 -3.293 0.554
H -0.495 -4.007 -0.981
C 1.534 -1.012 1.402
H 2.273 -0.087 -3.255
H -0.546 -3.793 4.001
H -1.082 2.348 -4.287
C 1.154 3.409 1.618
S -2.058 3.530 0.497
C 1.921 -3.773 0.103